**Heats of reaction (computed, gas phase, 298.15 K, ±0.6 kcal/mol)**

reaction: heat of reaction (kcal/mol); Gibbs energy of reaction (kcal/mol); log10 K
CC(C)(C)c1nnco1 + O[N+](=O)[O-] -> CC(C)(C)c1nnc([N+](=O)[O-])o1 + O: -16.9; -15.6; 11.4
CC(C)(C)c1nnco1 + C -> CC(C)C + Cc1nnco1: 4.4; 2.4; -1.8
CC(C)(C)c1nnco1 + ClCl -> CC(C)(CCl)c1nnco1 + Cl: -27.4; -26.9; 19.7
CC(C)(C)c1nnco1 + ClCl -> CC(C)(C)c1nnc(Cl)o1 + Cl: -24.8; -24.3; 17.8
CC(C)(C)c1nnno1 + ClCl -> CC(C)(CCl)c1nnno1 + Cl: -26.9; -26.4; 19.3
CC(C)(C)c1nnno1 + C -> CC(C)C + Cc1nnno1: 4.5; 2.5; -1.8
CC(C)(C)c1nnno1 + C -> CC + CC(C)c1nnno1: 5.2; 3.8; -2.8
CC(C)(C)n1ccnn1 + ClCl -> CC(C)(C)n1cc(Cl)nn1 + Cl: -26.4; -25.9; 19.0
CC(C)(C)n1ccnn1 + ClCl -> CC(C)(C)n1nncc1Cl + Cl: -23.2; -22.5; 16.5
CC(C)(C)n1ccnn1 + O[N+](=O)[O-] -> CC(C)(C)n1cc([N+](=O)[O-])nn1 + O: -25.5; -24.2; 17.7
CC(C)(C)n1ccnn1 + O[N+](=O)[O-] -> CC(C)(C)n1nncc1[N+](=O)[O-] + O: -18.5; -16.5; 12.1
CC(C)(C)n1cncn1 + ClCl -> CC(C)(C)n1ncnc1Cl + Cl: -24.0; -23.3; 17.0
CC(C)(C)n1cncn1 + O[N+](=O)[O-] -> CC(C)(C)n1ncnc1[N+](=O)[O-] + O: -17.4; -16.0; 11.7
CC(C)(C)n1cncn1 + C -> CC + CC(C)n1cncn1: 5.6; 4.0; -2.9
CC(C)(C)n1cncn1 + ClCl -> CC(C)(C)n1cnc(Cl)n1 + Cl: -27.3; -26.8; 19.6
CC(C)(C)n1cnnn1 + C -> CC + CC(C)n1cnnn1: 5.9; 4.4; -3.2
CC(C)(C)n1cnnn1 + ClCl -> CC(C)(CCl)n1cnnn1 + Cl: -27.1; -26.5; 19.4
CC(C)(C)n1cnnn1 + ClCl -> CC(C)(C)n1nnnc1Cl + Cl: -23.1; -22.3; 16.3
CC(C)(C)n1cnnn1 + O[N+](=O)[O-] -> CC(C)(C)n1nnnc1[N+](=O)[O-] + O: -14.9; -13.4; 9.8
CC(C)(C)n1nccn1 + C -> CC + CC(C)n1nccn1: 5.4; 3.9; -2.9
CC(C)(C)n1nccn1 + ClCl -> CC(C)(C)n1ncc(Cl)n1 + Cl: -26.4; -25.9; 19.0
CC(C)(C)n1nccn1 + ClCl -> CC(C)(CCl)n1nccn1 + Cl: -27.4; -26.8; 19.6
CC(C)(C)n1nccn1 + O[N+](=O)[O-] -> CC(C)(C)n1ncc([N+](=O)[O-])n1 + O: -24.9; -23.5; 17.3
CC(C)(C)n1ncnn1 + C -> CC + CC(C)n1ncnn1: 5.5; 4.0; -2.9
CC(C)(C)n1ncnn1 + O[N+](=O)[O-] -> CC(C)(C)n1nnc([N+](=O)[O-])n1 + O: -19.5; -18.2; 13.4
CC(C)(C)n1ncnn1 + ClCl -> CC(C)(C)n1nnc(Cl)n1 + Cl: -25.5; -25.0; 18.3
CC(C)(C)n1ncnn1 + ClCl -> CC(C)(CCl)n1ncnn1 + Cl: -26.8; -26.2; 19.2
CC(C)(NO)N1CCC1 + ClCl -> CC(C)(NO)N1CCC1Cl + Cl: -35.2; -35.0; 25.7
CC(C)(NO)N1CCC1 + C -> CC + CC(NO)N1CCC1: 5.4; 3.7; -2.7
CC(C)(NO)N1CCC1 + ClCl -> CC(C)(NO)N1CC(Cl)C1 + Cl: -30.4; -30.3; 22.2
CC(C)C(N)(O)C1CC1 + ClCl -> CC(C)C(N)(O)C1(Cl)CC1 + Cl: -29.6; -28.6; 21.0
CC(C)C(N)(O)C1CC1 -> CC(C)=C(N)C1CC1 + O: 12.4; -0.1; 0.1
CC(C)C(N)(O)C1CC1 + C -> CC(C)C(N)O + CC1CC1: 6.9; 3.9; -2.8
CC(C)C(N)(O)C1CC1 + [H][H] -> CCCC(N)(O)C(C)C: -35.2; -27.6; 20.2
CC(C)C1(C)CCCN1 + C -> CC1(C)CCCN1 + CCC: 2.9; 0.8; -0.6
CC(C)C1(C)CCCN1 + ClCl -> CC(C)C1(C)CCC(Cl)N1 + Cl: -38.0; -36.9; 27.1
CC(C)C1(C)CCCN1 + C -> CC + CCC1(C)CCCN1: 3.1; 2.0; -1.4
CC(C)C1(C)CCCN1 + ClCl -> CC(CCl)C1(C)CCCN1 + Cl: -29.2; -28.4; 20.8
CC(C)C1(C)CS1 + OO -> CC(C)C1(C)CS1=O + O: -50.1; -49.1; 36.0
CC(C)C1(C)CS1 + ClCl -> CC(C)C1(C)SC1Cl + Cl: -27.6; -27.2; 19.9
CC(C)C1(C)CS1 + ClCl -> CC(CCl)C1(C)CS1 + Cl: -28.8; -28.1; 20.6
CC(C)C1(C)CS1 + C -> CC + CCC1(C)CS1: 4.0; 2.9; -2.2
CC(C)C1(F)CCCO1 + ClCl -> CC(C)C1(F)CC(Cl)CO1 + Cl: -29.2; -28.2; 20.7
CC(C)C1(F)CCCO1 + ClCl -> CC(C)C1(F)CCC(Cl)O1 + Cl: -33.8; -32.8; 24.1
CC(C)C1(F)CCCO1 + C -> CC + CCC1(F)CCCO1: 4.0; 2.8; -2.1